Bond dissociation enthalpies (calculated, isolated molecules, 298.15 K, some bonds left out, machine-learned potential, ±0.5 kcal/mol):

**CN(C)CCCCF**

| bond | radicals formed | bond dissociation enthalpy (kcal/mol) |
| --- | --- | --- |
| C-F | [CH2]CCCN(C)C + fluorine atom ([F]) | 113.6 |
| C-H | CN(C)CC[CH]CF + hydrogen atom ([H]) | 99.8 |
| C-H | CN(C)CCC[CH]F + hydrogen atom ([H]) | 99.5 |
| C-H | CN(C)C[CH]CCF + hydrogen atom ([H]) | 98.9 |
| C-H | [CH2]N(C)CCCCF + hydrogen atom ([H]) | 92.6 |
| C-C | [CH2]CCN(C)C + [CH2]F | 92.3 |
| C-H | CN(C)[CH]CCCF + hydrogen atom ([H]) | 92.0 |
| C-C | [CH2]CN(C)C + [CH2]CF | 90.3 |
| C-C | [CH2]N(C)C + [CH2]CCF | 81.4 |
| C-N | C[N]C + [CH2]CCCF | 79.6 |
| C-N | methyl radical ([CH3]) + C[N]CCCCF | 78.3 |

**CN=C(C)OC(C)=O**

| bond | radicals formed | bond dissociation enthalpy (kcal/mol) |
| --- | --- | --- |
| C-H | [CH2]C(=O)OC(C)=NC + hydrogen atom ([H]) | 98.8 |
| C-H | [CH2]C(=NC)OC(C)=O + hydrogen atom ([H]) | 95.7 |
| C-C | CN=[C]OC(C)=O + methyl radical ([CH3]) | 94.8 |
| C-C | CN=C(C)O[C]=O + methyl radical ([CH3]) | 93.0 |
| C-O | C[C]=NC + CC([O])=O | 90.4 |
| C-H | [CH2]N=C(C)OC(C)=O + hydrogen atom ([H]) | 89.8 |
| C-N | methyl radical ([CH3]) + CC(=[N])OC(C)=O | 80.5 |
| C-O | CN=C(C)[O] + acetyl radical (C[C]=O) | 79.3 |

**OB(O)C1CCCC1O**

| bond | radicals formed | bond dissociation enthalpy (kcal/mol) |
| --- | --- | --- |
| B-O | hydroxyl radical ([OH]) + O[B]C1CCCC1O | 151.7 |
| O-H | [O]B(O)C1CCCC1O + hydrogen atom ([H]) | 115.7 |
| O-H | [O]C1CCCC1B(O)O + hydrogen atom ([H]) | 105.4 |
| C-B | O[B]O + OC1[CH]CCC1 | 102.3 |
| C-H | OB(O)C1CC[CH]C1O + hydrogen atom ([H]) | 96.9 |
| C-H | OB(O)C1C[CH]CC1O + hydrogen atom ([H]) | 96.6 |
| C-H | OB(O)C1[CH]CCC1O + hydrogen atom ([H]) | 96.1 |
| C-O | OB(O)C1[CH]CCC1 + hydroxyl radical ([OH]) | 96.0 |
| C-H | OB(O)C1CCC[C]1O + hydrogen atom ([H]) | 94.4 |
| C-H | OB(O)[C]1CCCC1O + hydrogen atom ([H]) | 90.3 |

**OCc1cnsc1**

| bond | radicals formed | bond dissociation enthalpy (kcal/mol) |
| --- | --- | --- |
| C-H | OCc1[c]snc1 + hydrogen atom ([H]) | 117.0 |
| C-H | OCc1[c]nsc1 + hydrogen atom ([H]) | 110.6 |
| O-H | [O]Cc1cnsc1 + hydrogen atom ([H]) | 105.4 |
| C-C | [CH2]O + [c]1cnsc1 | 102.4 |
| C-H | O[CH]c1cnsc1 + hydrogen atom ([H]) | 84.2 |
| C-O | hydroxyl radical ([OH]) + [CH2]c1cnsc1 | 82.1 |

**NCC1CCC(O)CC1**

| bond | radicals formed | bond dissociation enthalpy (kcal/mol) |
| --- | --- | --- |
| O-H | NCC1CCC([O])CC1 + hydrogen atom ([H]) | 105.5 |
| C-H | NCC1C[CH]C(O)CC1 + hydrogen atom ([H]) | 99.8 |
| C-H | NCC1[CH]CC(O)CC1 + hydrogen atom ([H]) | 99.2 |
| N-H | [NH]CC1CCC(O)CC1 + hydrogen atom ([H]) | 99.1 |
| C-H | NC[C]1CCC(O)CC1 + hydrogen atom ([H]) | 97.7 |
| C-O | NCC1CC[CH]CC1 + hydroxyl radical ([OH]) | 96.1 |
| C-H | NCC1CC[C](O)CC1 + hydrogen atom ([H]) | 94.1 |
| C-H | N[CH]C1CCC(O)CC1 + hydrogen atom ([H]) | 92.2 |
| C-N | amino radical ([NH2]) + [CH2]C1CCC(O)CC1 | 85.6 |
| C-C | [CH2]N + OC1CC[CH]CC1 | 81.7 |

**CC(C)(C)C1CC1=O**

| bond | radicals formed | bond dissociation enthalpy (kcal/mol) |
| --- | --- | --- |
| C-H | [CH2]C(C)(C)C1CC1=O + hydrogen atom ([H]) | 102.1 |
| C-H | CC(C)(C)[C]1CC1=O + hydrogen atom ([H]) | 96.3 |
| C-C | methyl radical ([CH3]) + C[C](C)C1CC1=O | 85.2 |

**NC(=O)C=C=CCF**

| bond | radicals formed | bond dissociation enthalpy (kcal/mol) |
| --- | --- | --- |
| N-H | [NH]C(=O)C=C=CCF + hydrogen atom ([H]) | 113.1 |
| C-N | amino radical ([NH2]) + O=[C]C=C=CCF | 99.8 |
| C-F | [CH2]C=C=CC(N)=O + fluorine atom ([F]) | 98.8 |
| C-H | NC(=O)[C]=C=CCF + hydrogen atom ([H]) | 93.3 |
| C-H | NC(=O)C=C=[C]CF + hydrogen atom ([H]) | 88.8 |
| C-H | NC(=O)C=C=C[CH]F + hydrogen atom ([H]) | 87.5 |
| C-C | [CH]=C=CC(N)=O + [CH2]F | 79.0 |
| C-C | N[C]=O + [CH]=C=CCF | 78.7 |

**CN(C)C(=O)CS(C)=O**

| bond | radicals formed | bond dissociation enthalpy (kcal/mol) |
| --- | --- | --- |
| C-H | [CH2]S(=O)CC(=O)N(C)C + hydrogen atom ([H]) | 102.1 |
| C-H | CN(C)C(=O)[CH]S(C)=O + hydrogen atom ([H]) | 96.8 |
| C-N | C[N]C + CS(=O)C[C]=O | 93.4 |
| C-H | [CH2]N(C)C(=O)CS(C)=O + hydrogen atom ([H]) | 93.0 |
| C-N | methyl radical ([CH3]) + C[N]C(=O)CS(C)=O | 88.9 |
| C-C | CN(C)[C]=O + [CH2]S(C)=O | 85.8 |
| C-S | CN(C)C(=O)C[S]=O + methyl radical ([CH3]) | 56.4 |
| C-S | [CH2]C(=O)N(C)C + C[S]=O | 52.0 |